Conformers of CC(=O)O/C=C\C=N/N(C)C (computed, isolated molecules, atoms numbered as in the SMILES, hydrogens last, machine-learned potential, ±0.1 kcal/mol):

conformer: shape | ΔE (kcal/mol)
1: C1-C2-O4-C5 179°; C2-O4-C5-C6 178°; C5-C6-C7-N8 171°; C7-N8-N9-C10 -80° | 0.00
2: C1-C2-O4-C5 -177°; C2-O4-C5-C6 120°; C5-C6-C7-N8 -49°; C7-N8-N9-C10 178° | 4.45